Molecules relaxed and distorted: calculated positions (Å); atoms in the order of the SMILES, hydrogens last

C=C[C@H](N)OC(=O)Cc1ccc(N)cc1

203.1 kcal/mol higher:
{"atoms": ["C", "C", "C", "N", "O", "C", "O", "C", "C", "C", "C", "C", "N", "C", "C", "H", "H", "H", "H", "H", "H", "H", "H", "H", "H", "H", "H", "H", "H"],
 "positions": [[-0.608, -3.935, -2.29], [-0.503, -2.951, -1.632], [-1.496, -1.843, -1.315], [-2.547, -1.851, -2.13], [-0.887, -0.548, -1.487], [-1.522, 0.553, -1.055], [-2.489, 0.628, -0.505], [-0.593, 1.73, -0.845], [0.527, 1.692, 0.371], [0.04, 1.999, 1.55], [0.721, 1.999, 2.628], [1.891, 1.476, 2.624], [2.767, 1.212, 3.745], [2.396, 0.824, 1.343], [1.713, 1.159, 0.198], [0.155, -4.595, -2.281], [-1.711, -4.034, -2.746], [0.322, -2.809, -0.994], [-2.109, -1.802, -0.357], [-2.164, -1.574, -3.303], [-3.202, -1.286, -2.381], [-1.164, 2.614, -1.08], [0.022, 1.818, -1.929], [-1.054, 2.565, 1.563], [0.189, 2.307, 3.627], [3.794, 1.248, 3.563], [2.658, 1.881, 4.525], [3.366, 0.602, 1.127], [2.02, 0.829, -0.625]]}

Relaxed:
{"atoms": ["C", "C", "C", "N", "O", "C", "O", "C", "C", "C", "C", "C", "N", "C", "C", "H", "H", "H", "H", "H", "H", "H", "H", "H", "H", "H", "H", "H", "H"],
 "positions": [[-0.749, -3.981, -2.271], [-0.562, -2.877, -1.552], [-1.582, -1.793, -1.4], [-2.61, -1.85, -2.374], [-0.793, -0.553, -1.442], [-1.421, 0.536, -0.976], [-2.571, 0.544, -0.604], [-0.498, 1.729, -0.938], [0.377, 1.661, 0.29], [-0.087, 2.134, 1.517], [0.692, 2.043, 2.661], [1.964, 1.471, 2.608], [2.729, 1.324, 3.768], [2.43, 0.99, 1.383], [1.644, 1.085, 0.244], [0.021, -4.737, -2.329], [-1.676, -4.154, -2.798], [0.361, -2.715, -1.012], [-2.04, -1.819, -0.412], [-2.237, -1.758, -3.308], [-3.297, -1.129, -2.204], [-1.117, 2.623, -0.92], [0.116, 1.731, -1.836], [-1.073, 2.577, 1.578], [0.313, 2.414, 3.604], [3.72, 1.272, 3.605], [2.514, 1.992, 4.489], [3.413, 0.538, 1.326], [2.021, 0.702, -0.696]]}

C[S@](=O)CC(=S)OCC(F)F

97.9 kcal/mol higher:
{"atoms": ["C", "S", "O", "C", "C", "S", "O", "C", "C", "F", "F", "H", "H", "H", "H", "H", "H", "H", "H"],
 "positions": [[-0.221, -1.695, 1.932], [0.746, -0.118, 2.134], [-0.146, 1.172, 1.765], [1.829, -0.391, 0.584], [1.198, -0.285, -0.558], [0.801, -1.741, -1.466], [0.608, 0.803, -0.971], [-0.368, 1.01, -1.958], [-1.768, 1.074, -1.162], [-2.104, -0.006, -0.775], [-2.536, 1.496, -2.015], [-0.835, -1.494, 1.088], [0.483, -2.446, 1.974], [-0.784, -1.547, 2.929], [2.484, 0.646, 0.493], [2.481, -1.207, 0.74], [-0.533, 0.17, -2.583], [-0.075, 1.998, -2.409], [-1.519, 1.922, -0.229]]}

Relaxed:
{"atoms": ["C", "S", "O", "C", "C", "S", "O", "C", "C", "F", "F", "H", "H", "H", "H", "H", "H", "H", "H"],
 "positions": [[-0.189, -1.557, 1.941], [0.788, -0.065, 2.121], [-0.119, 1.073, 1.861], [1.882, -0.284, 0.651], [1.103, -0.353, -0.616], [0.792, -1.728, -1.433], [0.689, 0.879, -0.92], [-0.351, 1.076, -1.874], [-1.652, 1.221, -1.118], [-2.061, 0.011, -0.661], [-2.595, 1.669, -1.984], [-0.764, -1.513, 1.018], [0.468, -2.426, 1.952], [-0.855, -1.574, 2.8], [2.515, 0.602, 0.67], [2.464, -1.185, 0.82], [-0.408, 0.248, -2.576], [-0.126, 2.008, -2.384], [-1.58, 1.896, -0.267]]}

FC(F)(F)[C@H]1CN1c1cccs1

Relaxed:
{"atoms": ["F", "C", "F", "F", "C", "C", "N", "C", "C", "C", "C", "S", "H", "H", "H", "H", "H", "H"],
 "positions": [[3.071, -2.089, -1.217], [2.075, -1.245, -1.523], [1.235, -1.897, -2.33], [2.6, -0.234, -2.212], [1.384, -0.79, -0.273], [1.788, 0.458, 0.408], [0.574, 0.409, -0.414], [-0.68, 0.44, 0.231], [-1.774, 1.09, -0.255], [-2.906, 0.974, 0.598], [-2.649, 0.238, 1.716], [-1.03, -0.328, 1.753], [1.0, -1.607, 0.322], [1.662, 0.488, 1.482], [2.583, 1.059, -0.006], [-1.751, 1.625, -1.191], [-3.867, 1.417, 0.391], [-3.317, -0.009, 2.522]]}

61.3 kcal/mol higher:
{"atoms": ["F", "C", "F", "F", "C", "C", "N", "C", "C", "C", "C", "S", "H", "H", "H", "H", "H", "H"],
 "positions": [[3.079, -2.04, -1.279], [2.0, -1.292, -1.524], [1.25, -1.814, -2.352], [2.539, -0.276, -2.18], [1.513, -0.832, -0.162], [1.676, 0.548, 0.45], [0.693, 0.426, -0.442], [-0.724, 0.497, 0.196], [-1.706, 1.19, -0.187], [-2.936, 0.961, 0.621], [-2.623, 0.212, 1.686], [-1.03, -0.446, 1.857], [0.946, -1.594, 0.313], [1.714, 0.421, 1.536], [2.612, 1.079, 0.006], [-1.83, 1.604, -1.179], [-3.913, 1.386, 0.389], [-3.319, 0.072, 2.57]]}

N[C@H]1C[C@@H]1C=O

Relaxed:
{"atoms": ["N", "C", "C", "C", "C", "O", "H", "H", "H", "H", "H", "H", "H"],
 "positions": [[0.898, 0.853, -1.493], [0.294, 0.638, -0.21], [-1.145, 0.299, -0.194], [-0.128, -0.79, 0.095], [0.004, -1.241, 1.491], [-0.196, -0.525, 2.449], [0.707, 1.79, -1.818], [1.902, 0.749, -1.441], [0.664, 1.173, 0.658], [-1.727, 0.623, 0.656], [-1.646, 0.235, -1.146], [0.058, -1.515, -0.683], [0.315, -2.289, 1.636]]}

170.2 kcal/mol higher:
{"atoms": ["N", "C", "C", "C", "C", "O", "H", "H", "H", "H", "H", "H", "H"],
 "positions": [[0.999, 0.95, -1.418], [0.198, 0.631, -0.17], [-1.085, 0.265, 0.0], [-0.122, -0.555, 0.166], [0.083, -1.221, 1.331], [-0.129, -0.544, 2.5], [0.493, 1.75, -1.81], [1.713, 0.65, -1.631], [0.696, 1.042, 0.618], [-1.797, 0.558, 0.906], [-1.758, 0.153, -1.075], [0.098, -1.485, -0.783], [0.375, -2.221, 1.645]]}